Calculated torsional profiles (gas phase, the rest relaxed at each angle, atoms numbered as in the SMILES, hydrogens last, from a machine-learned potential, ±0.4 kJ/mol):

C1=N[C@@H]1c1ccncc1

N2-C3-C4-C5 angle (degrees),energy (kJ/mol)
-150,10
-120,14
-90,10
-60,3
-30,0
0,3
30,10
60,14
90,10
120,3
150,0
180,3

CC(=O)O[C@@H]1CC(=O)N1

C1-C2-O4-C5 angle (degrees),energy (kJ/mol)
-150,10
-120,36
-90,52
-60,49
-30,37
0,32
30,37
60,47
90,52
120,35
150,11
180,0

FC(F)(F)c1ccc(C2=CCC2)cc1

F1-C2-C5-C6 angle (degrees),energy (kJ/mol)
-150,0
-120,0
-90,0
-60,0
-30,0
0,0
30,0
60,0
90,0
120,0
150,0
180,0

CC(=O)/C=C/c1ccc(C)cc1

C1-C2-C4-C5 angle (degrees),energy (kJ/mol)
-150,6
-120,18
-90,28
-60,18
-30,5
0,0
30,5
60,18
90,28
120,18
150,6
180,2

C[C@@H](Cl)CF

C1-C2-C4-F5 angle (degrees),energy (kJ/mol)
-150,19
-120,33
-90,20
-60,5
-30,11
0,21
30,11
60,0
90,8
120,18
150,10
180,5

C#CCc1cnc[nH]1

C2-C3-C4-C5 angle (degrees),energy (kJ/mol)
-150,0
-120,2
-90,6
-60,11
-30,8
0,6
30,8
60,11
90,6
120,2
150,0
180,1